Effects of one substituent (calculated, gas phase, 298.15 K, ±0.5 kcal/mol):

**Bond dissociation enthalpy**

| substituent | molecule | product | bond dissociation enthalpy (kcal/mol) |
| --- | --- | --- | --- |
| phenyl | CSc1cccc(C(=O)NCc2ccccc2)c1 | CSc1[c]ccc(C(=O)NCc2ccccc2)c1 + [H] | 112.8 |
| methyl | CCNC(=O)c1cccc(SC)c1 | CCNC(=O)c1cc[c]c(SC)c1 + [H] | 112.9 |
| ethynyl | C#CCNC(=O)c1cccc(SC)c1 | C#CCNC(=O)c1cc[c]c(SC)c1 + [H] | 113.0 |
| bromo | CSc1cccc(C(=O)NCBr)c1 | CSc1[c]ccc(C(=O)NCBr)c1 + [H] | 113.1 |
| aminomethyl | CSc1cccc(C(=O)NCCN)c1 | CSc1[c]ccc(C(=O)NCCN)c1 + [H] | 113.4 |
| acetyl | CSc1cccc(C(=O)NCC(C)=O)c1 | CSc1[c]ccc(C(=O)NCC(C)=O)c1 + [H] | 113.5 |
| ethyl | CCCNC(=O)c1cccc(SC)c1 | CCCNC(=O)c1cc[c]c(SC)c1 + [H] | 113.5 |
| acetamido | CSc1cccc(C(=O)NCNC(C)=O)c1 | CSc1[c]ccc(C(=O)NCNC(C)=O)c1 + [H] | 113.5 |
| carboxy | CSc1cccc(C(=O)NCC(=O)O)c1 | CSc1[c]ccc(C(=O)NCC(=O)O)c1 + [H] | 113.5 |
| methylthio | CSCNC(=O)c1cccc(SC)c1 | CSCNC(=O)c1cc[c]c(SC)c1 + [H] | 113.5 |
| hydroxymethyl | CSc1cccc(C(=O)NCCO)c1 | CSc1[c]ccc(C(=O)NCCO)c1 + [H] | 113.6 |
| trifluoromethyl | CSc1cccc(C(=O)NCC(F)(F)F)c1 | CSc1[c]ccc(C(=O)NCC(F)(F)F)c1 + [H] | 113.6 |

| substituent | molecule | product | bond dissociation enthalpy (kcal/mol) |
| --- | --- | --- | --- |
| methoxycarbonyl | COC(=O)N1CCCCC1 | COC(=O)N1CC[CH]CC1 + [H] | 99.0 |
| nitro | O=[N+]([O-])N1CCCCC1 | O=[N+]([O-])N1CC[CH]CC1 + [H] | 99.0 |
| H | piperidine, C1CCNCC1 | [CH]1CCNCC1 + [H] | 99.1 |
| isopropyl | CC(C)N1CCCCC1 | CC(C)N1CC[CH]CC1 + [H] | 99.1 |
| tert-butyl | CC(C)(C)N1CCCCC1 | CC(C)(C)N1CC[CH]CC1 + [H] | 99.2 |
| ethyl | CCN1CCCCC1 | CCN1CC[CH]CC1 + [H] | 99.3 |
| dimethylamino | CN(C)N1CCCCC1 | CN(C)N1CC[CH]CC1 + [H] | 99.3 |
| formyl | O=CN1CCCCC1 | O=CN1CC[CH]CC1 + [H] | 99.3 |
| hydroxy | ON1CCCCC1 | ON1CC[CH]CC1 + [H] | 99.4 |
| fluoro | FN1CCCCC1 | FN1CC[CH]CC1 + [H] | 99.5 |
| vinyl | C=CN1CCCCC1 | C=CN1CC[CH]CC1 + [H] | 99.5 |
| acetamido | CC(=O)NN1CCCCC1 | CC(=O)NN1CC[CH]CC1 + [H] | 99.5 |

**Proton affinity**

| substituent | molecule | product | proton affinity (kcal/mol) |
| --- | --- | --- | --- |
| cyano | CC(C)(C)COC(=O)CC#N | CC(C)(C)COC(=[OH+])CC#N | 191.5 |
| H | CC(=O)OCC(C)(C)C | CC(=[OH+])OCC(C)(C)C | 200.8 |
| methylsulfonyl | CC(C)(C)COC(=O)CS(C)(=O)=O | CC(C)(C)COC(=[OH+])CS(C)(=O)=O | 203.0 |
| ethynyl | C#CCC(=O)OCC(C)(C)C | C#CCC(=[OH+])OCC(C)(C)C | 203.9 |
| methylthio | CSCC(=O)OCC(C)(C)C | CSCC(=[OH+])OCC(C)(C)C | 206.4 |
| acetoxy | CC(=O)OCC(=O)OCC(C)(C)C | CC(=O)OCC(=[OH+])OCC(C)(C)C | 207.0 |
| methoxy | COCC(=O)OCC(C)(C)C | COCC(=[OH+])OCC(C)(C)C | 208.1 |
| phenyl | CC(C)(C)COC(=O)Cc1ccccc1 | CC(C)(C)COC(=[OH+])Cc1ccccc1 | 208.1 |
| benzyl | CC(C)(C)COC(=O)CCc1ccccc1 | CC(C)(C)COC(=[OH+])CCc1ccccc1 | 209.9 |
| phosphonooxy | CC(C)(C)COC(=O)COP(=O)(O)O | CC(C)(C)COC(=[OH+])COP(=O)(O)O | 211.7 |
| acetyl | CC(=O)CC(=O)OCC(C)(C)C | CC(=O)CC(=[OH+])OCC(C)(C)C | 212.9 |
| methoxycarbonyl | COC(=O)CC(=O)OCC(C)(C)C | COC(=O)CC(=[OH+])OCC(C)(C)C | 213.3 |